# Conformers, calculated (gas phase, atoms numbered as in the SMILES, hydrogens last, ±0.4 kJ/mol)

## Br[C@@H]1CC[C@H]([C@@H]2CO2)C1

{"conformer": "1", "shape": "C4-C5-C6-C7 145°", "relative_energy_kj_per_mol": 0.0}
{"conformer": "2", "shape": "C4-C5-C6-C7 -89°", "relative_energy_kj_per_mol": 1.2}
{"conformer": "3", "shape": "C4-C5-C6-C7 20°", "relative_energy_kj_per_mol": 5.5}
{"conformer": "4", "shape": "C4-C5-C6-C7 145°", "relative_energy_kj_per_mol": 6.2}

## CC(=O)[C@@H](F)C[Si](C)(C)C

{"conformer": "1", "shape": "C1-C2-C4-F5 -25°; C2-C4-C6-Si7 66°; C4-C6-Si7-C8 159°", "relative_energy_kj_per_mol": 0.0}
{"conformer": "2", "shape": "C1-C2-C4-F5 -22°; C2-C4-C6-Si7 -175°; C4-C6-Si7-C8 -163°", "relative_energy_kj_per_mol": 1.5}
{"conformer": "3", "shape": "C1-C2-C4-F5 21°; C2-C4-C6-Si7 -75°; C4-C6-Si7-C8 162°", "relative_energy_kj_per_mol": 2.9}
{"conformer": "4", "shape": "C1-C2-C4-F5 34°; C2-C4-C6-Si7 89°; C4-C6-Si7-C8 -176°", "relative_energy_kj_per_mol": 9.3}
{"conformer": "5", "shape": "C1-C2-C4-F5 171°; C2-C4-C6-Si7 -59°; C4-C6-Si7-C8 75°", "relative_energy_kj_per_mol": 12.8}

## C=C(CO)CO/C=C\[SiH3]

{"conformer": "1", "shape": "C1-C2-C3-O4 136°; C2-C3-O4-H14 83°; C1-C2-C5-O6 137°; C2-C5-O6-C7 -69°; C5-O6-C7-C8 161°", "relative_energy_kj_per_mol": 0.0}
{"conformer": "2", "shape": "C1-C2-C3-O4 136°; C2-C3-O4-H14 84°; C1-C2-C5-O6 137°; C2-C5-O6-C7 177°; C5-O6-C7-C8 -160°", "relative_energy_kj_per_mol": 4.0}
{"conformer": "3", "shape": "C1-C2-C3-O4 -103°; C2-C3-O4-H14 -53°; C1-C2-C5-O6 129°; C2-C5-O6-C7 170°; C5-O6-C7-C8 171°", "relative_energy_kj_per_mol": 4.9}

## C[P@@](COC(F)(F)F)C1COC1

{"conformer": "1", "shape": "C1-P2-C3-O4 51°; P2-C3-O4-C5 177°; C3-O4-C5-F6 60°; C1-P2-C9-C10 180°", "relative_energy_kj_per_mol": 0.0}
{"conformer": "2", "shape": "C1-P2-C3-O4 55°; P2-C3-O4-C5 180°; C3-O4-C5-F6 60°; C1-P2-C9-C10 70°", "relative_energy_kj_per_mol": 0.2}
{"conformer": "3", "shape": "C1-P2-C3-O4 38°; P2-C3-O4-C5 -173°; C3-O4-C5-F6 -57°; C1-P2-C9-C10 -160°", "relative_energy_kj_per_mol": 4.6}
{"conformer": "4", "shape": "C1-P2-C3-O4 170°; P2-C3-O4-C5 -180°; C3-O4-C5-F6 -60°; C1-P2-C9-C10 178°", "relative_energy_kj_per_mol": 6.7}
{"conformer": "5", "shape": "C1-P2-C3-O4 -74°; P2-C3-O4-C5 179°; C3-O4-C5-F6 -180°; C1-P2-C9-C10 -158°", "relative_energy_kj_per_mol": 7.9}

## O=C[C@@H](/C=C/CC(=O)O)CCO

{"conformer": "1", "shape": "O1-C2-C3-C4 -123°; C2-C3-C4-C5 -111°; C4-C5-C6-C7 -126°; C5-C6-C7-O8 -8°; C6-C7-O9-H19 179°; hydrogen bond O12-H···O1 2.09 Å", "relative_energy_kj_per_mol": 0.0}
{"conformer": "2", "shape": "O1-C2-C3-C4 -106°; C2-C3-C4-C5 -109°; C4-C5-C6-C7 125°; C5-C6-C7-O8 6°; C6-C7-O9-H19 -179°", "relative_energy_kj_per_mol": 1.5}
{"conformer": "3", "shape": "O1-C2-C3-C4 -109°; C2-C3-C4-C5 -111°; C4-C5-C6-C7 126°; C5-C6-C7-O8 9°; C6-C7-O9-H19 -179°", "relative_energy_kj_per_mol": 3.5}
{"conformer": "4", "shape": "O1-C2-C3-C4 -110°; C2-C3-C4-C5 -111°; C4-C5-C6-C7 125°; C5-C6-C7-O8 8°; C6-C7-O9-H19 -179°", "relative_energy_kj_per_mol": 4.1}
{"conformer": "5", "shape": "O1-C2-C3-C4 -118°; C2-C3-C4-C5 22°; C4-C5-C6-C7 123°; C5-C6-C7-O8 3°; C6-C7-O9-H19 -180°", "relative_energy_kj_per_mol": 5.2}

## O=C[C@@H](/C=C\CC(=O)O)CCO

{"conformer": "1", "shape": "O1-C2-C3-C4 -120°; C2-C3-C4-C5 -120°; C4-C5-C6-C7 76°; C5-C6-C7-O8 -29°; C6-C7-O9-H19 177°", "relative_energy_kj_per_mol": 0.0}
{"conformer": "2", "shape": "O1-C2-C3-C4 162°; C2-C3-C4-C5 -101°; C4-C5-C6-C7 72°; C5-C6-C7-O8 -23°; C6-C7-O9-H19 177°; hydrogen bond O12-H···O1 2.12 Å", "relative_energy_kj_per_mol": 5.3}
{"conformer": "3", "shape": "O1-C2-C3-C4 -114°; C2-C3-C4-C5 -112°; C4-C5-C6-C7 80°; C5-C6-C7-O8 -30°; C6-C7-O9-H19 177°", "relative_energy_kj_per_mol": 6.3}
{"conformer": "4", "shape": "O1-C2-C3-C4 -120°; C2-C3-C4-C5 62°; C4-C5-C6-C7 104°; C5-C6-C7-O8 -17°; C6-C7-O9-H19 177°", "relative_energy_kj_per_mol": 8.4}
{"conformer": "5", "shape": "O1-C2-C3-C4 -120°; C2-C3-C4-C5 57°; C4-C5-C6-C7 126°; C5-C6-C7-O8 6°; C6-C7-O9-H19 -179°", "relative_energy_kj_per_mol": 11.3}